## Vibrations (calculated, gas phase, harmonic)

### CS/C(C)=C/CN, C5H11NS

Frequencies (harmonic, cm-1): 44, 68, 107, 146, 190, 223, 257, 302, 346, 416, 455, 492, 685, 737, 862, 867, 917, 967, 973, 991, 1060, 1082, 1086, 1121, 1216, 1337, 1355, 1385, 1390, 1417, 1476, 1485, 1491, 1498, 1511, 1665, 1681, 3041, 3049, 3056, 3103, 3110, 3139, 3140, 3145, 3148, 3495, 3579
Zero-point energy: 97.6 kcal/mol
Entropy at 298.15 K (vibrations below 60 cm^-1 counted as 60): 402.6 J/(mol K)
Rotational constants (GHz): 4.938, 1.005, 0.903

### O[C@H]1CCc2[nH]ccc2C1, C8H11NO

Frequencies (harmonic, cm-1): 88, 164, 237, 269, 336, 355, 379, 410, 456, 509, 596, 633, 648, 702, 721, 750, 838, 853, 888, 921, 931, 985, 993, 1077, 1088, 1099, 1112, 1168, 1191, 1200, 1219, 1241, 1288, 1306, 1344, 1359, 1384, 1402, 1430, 1446, 1479, 1490, 1498, 1512, 1526, 1635, 3023, 3027, 3039, 3064, 3078, 3080, 3101, 3245, 3273, 3686, 3799
Zero-point energy: 113.8 kcal/mol
Entropy at 298.15 K (vibrations below 60 cm^-1 counted as 60): 372.0 J/(mol K)
Rotational constants (GHz): 2.611, 1.147, 0.940

### Fc1ccc([C@H]2C=CC3=CC=C[C@H]32)cc1, C14H11F

Frequencies (harmonic, cm-1): 12, 64, 88, 159, 192, 257, 282, 358, 401, 420, 422, 455, 520, 552, 575, 639, 654, 690, 702, 724, 734, 780, 828, 836, 840, 846, 859, 868, 889, 944, 951, 953, 975, 982, 982, 1007, 1035, 1073, 1109, 1115, 1118, 1164, 1179, 1218, 1228, 1238, 1264, 1275, 1303, 1323, 1325, 1356, 1364, 1385, 1452, 1547, 1550, 1585, 1644, 1646, 1658, 3003, 3060, 3178, 3190, 3196, 3203, 3214, 3215, 3219, 3222, 3231
Zero-point energy: 129.4 kcal/mol
Entropy at 298.15 K (vibrations below 60 cm^-1 counted as 60): 440.3 J/(mol K)
Rotational constants (GHz): 1.263, 0.401, 0.369

### Fc1ccc([C@H]2C=CC3=CC=C[C@@H]32)cc1, C14H11F

Frequencies (harmonic, cm-1): 33, 61, 69, 174, 178, 228, 296, 340, 399, 422, 427, 451, 528, 554, 563, 630, 647, 663, 701, 729, 737, 760, 820, 831, 841, 849, 864, 884, 912, 945, 950, 956, 978, 985, 1005, 1015, 1034, 1078, 1110, 1112, 1131, 1174, 1176, 1203, 1224, 1231, 1264, 1266, 1302, 1320, 1323, 1351, 1368, 1384, 1451, 1549, 1552, 1585, 1643, 1648, 1659, 3002, 3036, 3172, 3179, 3193, 3202, 3214, 3215, 3220, 3223, 3230
Zero-point energy: 129.3 kcal/mol
Entropy at 298.15 K (vibrations below 60 cm^-1 counted as 60): 444.5 J/(mol K)
Rotational constants (GHz): 1.671, 0.313, 0.289